Bond lengths and angles, computed (isolated molecules, atoms numbered as in the SMILES, hydrogens last)

N#CC1([C@@H](O)[C@H]2CCCC[C@H]2[N+](=O)[O-])CC1

bond: length (Å)
N1#C2: 1.158
C2-C3: 1.441
C3-C4: 1.530
C4-O5: 1.407
C4-C6: 1.540
C6-C7: 1.530
C7-C8: 1.525
C8-C9: 1.524
C9-C10: 1.523
C10-C11: 1.530
C11-N12: 1.513
N12=O13: 1.230
N12-O14: 1.215
C3-C15: 1.515
C15-C16: 1.495
C16-C3: 1.509
C11-C6: 1.531
C4-H17: 1.093
O5-H18: 0.964
C6-H19: 1.097
C7-H20: 1.091
C7-H21: 1.089
C8-H22: 1.090
C8-H23: 1.094
C9-H24: 1.094
C9-H25: 1.090
C10-H26: 1.089
C10-H27: 1.092
C11-H28: 1.088
C15-H29: 1.079
C15-H30: 1.079
C16-H31: 1.078
C16-H32: 1.078

angle: value (degrees)
N1-C2-C3: 177.5
C2-C3-C4: 114.0
C2-C3-C15: 116.8
C2-C3-C16: 116.8
C4-C3-C15: 120.4
C4-C3-C16: 119.0
C15-C3-C16: 59.3
C3-C4-O5: 110.4
C3-C4-C6: 112.5
O5-C4-C6: 114.6
C4-C6-C7: 111.7
C4-C6-C11: 117.2
C7-C6-C11: 113.8
C6-C7-C8: 111.7

C/C=C/Cc1ccc([N+](=O)[O-])cc1

bond: length (Å)
C1-C2: 1.495
C2=C3: 1.333
C3-C4: 1.499
C4-C5: 1.511
C5:C6: 1.397
C6:C7: 1.386
C7:C8: 1.387
C8-N9: 1.467
N9=O10: 1.222
N9-O11: 1.222
C8:C12: 1.384
C12:C13: 1.389
C13:C5: 1.394
C1-H14: 1.088
C1-H15: 1.090
C1-H16: 1.090
C2-H17: 1.086
C3-H18: 1.086
C4-H19: 1.092
C4-H20: 1.092
C6-H21: 1.081
C7-H22: 1.078
C12-H23: 1.078
C13-H24: 1.081

angle: value (degrees)
C1-C2-C3: 124.6
C2-C3-C4: 124.1
C3-C4-C5: 112.7
C4-C5-C6: 120.1
C4-C5-C13: 121.0
C6-C5-C13: 118.9
C5-C6-C7: 121.0
C6-C7-C8: 118.5
C7-C8-N9: 118.9
C7-C8-C12: 122.2
N9-C8-C12: 118.9
C8-N9-O10: 117.7
C8-N9-O11: 117.6
O10-N9-O11: 124.7

CC(=O)[C@@H]1OCC[C@@H](NC(=O)C/C=N/OC=O)Cc2ncncc21

bond: length (Å)
C1-C2: 1.500
C2=O3: 1.209
C2-C4: 1.534
C4-O5: 1.404
O5-C6: 1.426
C6-C7: 1.516
C7-C8: 1.528
C8-N9: 1.455
N9-C10: 1.346
C10=O11: 1.222
C10-C12: 1.525
C12-C13: 1.494
C13=N14: 1.271
N14-O15: 1.408
O15-C16: 1.369
C16=O17: 1.190
C8-C18: 1.537
C18-C19: 1.503
C19:N20: 1.344
N20:C21: 1.330
C21:N22: 1.331
N22:C23: 1.331
C23:C24: 1.395
C24-C4: 1.524
C24:C19: 1.399
C1-H25: 1.085
C1-H26: 1.091
C1-H27: 1.088
C4-H28: 1.096
C6-H29: 1.089
C6-H30: 1.094
C7-H31: 1.091
C7-H32: 1.092
C8-H33: 1.092
N9-H34: 1.011
C12-H35: 1.092
C12-H36: 1.092
C13-H37: 1.087
C16-H38: 1.095
C18-H39: 1.085
C18-H40: 1.089
C21-H41: 1.083
C23-H42: 1.084

angle: value (degrees)
C1-C2-O3: 123.6
C1-C2-C4: 117.0
O3-C2-C4: 119.4
C2-C4-O5: 107.6
C2-C4-C24: 107.5
O5-C4-C24: 115.9
C4-O5-C6: 115.1
O5-C6-C7: 114.6
C6-C7-C8: 114.2
C7-C8-N9: 109.8
C7-C8-C18: 113.9
N9-C8-C18: 108.2
C8-N9-C10: 120.8
N9-C10-O11: 123.0

CC(=O)[C@@H]1OCC[C@H](NC(=O)C/C=N\OC=O)Cc2ncncc21

bond: length (Å)
C1-C2: 1.500
C2=O3: 1.209
C2-C4: 1.535
C4-O5: 1.406
O5-C6: 1.423
C6-C7: 1.520
C7-C8: 1.530
C8-N9: 1.452
N9-C10: 1.351
C10=O11: 1.217
C10-C12: 1.533
C12-C13: 1.497
C13=N14: 1.276
N14-O15: 1.425
O15-C16: 1.363
C16=O17: 1.191
C8-C18: 1.541
C18-C19: 1.500
C19:N20: 1.340
N20:C21: 1.330
C21:N22: 1.332
N22:C23: 1.332
C23:C24: 1.393
C24-C4: 1.520
C24:C19: 1.399
C1-H25: 1.092
C1-H26: 1.088
C1-H27: 1.085
C4-H28: 1.095
C6-H29: 1.094
C6-H30: 1.089
C7-H31: 1.090
C7-H32: 1.092
C8-H33: 1.089
N9-H34: 1.007
C12-H35: 1.085
C12-H36: 1.089
C13-H37: 1.083
C16-H38: 1.093
C18-H39: 1.088
C18-H40: 1.088
C21-H41: 1.082
C23-H42: 1.084

angle: value (degrees)
C1-C2-O3: 123.6
C1-C2-C4: 117.5
O3-C2-C4: 118.8
C2-C4-O5: 107.9
C2-C4-C24: 107.9
O5-C4-C24: 115.9
C4-O5-C6: 115.2
O5-C6-C7: 113.9
C6-C7-C8: 113.8
C7-C8-N9: 111.2
C7-C8-C18: 115.0
N9-C8-C18: 107.3
C8-N9-C10: 123.0
N9-C10-O11: 124.1

C[C@@H](CS(=O)(=O)c1ccco1)[C@@H]1Cc2nocc2C[C@H]1Cl

bond: length (Å)
C1-C2: 1.527
C2-C3: 1.531
C3-S4: 1.778
S4=O5: 1.432
S4=O6: 1.429
S4-C7: 1.744
C7:C8: 1.358
C8:C9: 1.428
C9:C10: 1.358
C10:O11: 1.355
C2-C12: 1.540
C12-C13: 1.539
C13-C14: 1.492
C14:N15: 1.307
N15:O16: 1.394
O16:C17: 1.343
C17:C18: 1.354
C18-C19: 1.493
C19-C20: 1.527
C20-Cl21: 1.794
O11:C7: 1.357
C20-C12: 1.535
C18:C14: 1.420
C1-H22: 1.090
C1-H23: 1.087
C1-H24: 1.090
C2-H25: 1.091
C3-H26: 1.091
C3-H27: 1.092
C8-H28: 1.075
C9-H29: 1.075
C10-H30: 1.074
C12-H31: 1.096
C13-H32: 1.093
C13-H33: 1.088
C17-H34: 1.076
C19-H35: 1.092
C19-H36: 1.089
C20-H37: 1.091

angle: value (degrees)
C1-C2-C3: 111.3
C1-C2-C12: 111.0
C3-C2-C12: 111.8
C2-C3-S4: 114.7
C3-S4-O5: 110.0
C3-S4-O6: 106.8
C3-S4-C7: 103.4
O5-S4-O6: 121.0
O5-S4-C7: 105.3
O6-S4-C7: 108.9
S4-C7-C8: 130.4
S4-C7-O11: 118.2
C8-C7-O11: 111.4
C7-C8-C9: 105.4

C[C@@H](CS(=O)(=O)c1ccco1)[C@H]1Cc2nocc2C[C@@H]1Cl

bond: length (Å)
C1-C2: 1.528
C2-C3: 1.529
C3-S4: 1.781
S4=O5: 1.430
S4=O6: 1.432
S4-C7: 1.747
C7:C8: 1.358
C8:C9: 1.428
C9:C10: 1.357
C10:O11: 1.359
C2-C12: 1.537
C12-C13: 1.538
C13-C14: 1.491
C14:N15: 1.307
N15:O16: 1.395
O16:C17: 1.344
C17:C18: 1.354
C18-C19: 1.494
C19-C20: 1.528
C20-Cl21: 1.792
O11:C7: 1.359
C20-C12: 1.536
C18:C14: 1.420
C1-H22: 1.089
C1-H23: 1.089
C1-H24: 1.090
C2-H25: 1.090
C3-H26: 1.091
C3-H27: 1.092
C8-H28: 1.075
C9-H29: 1.075
C10-H30: 1.074
C12-H31: 1.093
C13-H32: 1.093
C13-H33: 1.088
C17-H34: 1.076
C19-H35: 1.089
C19-H36: 1.092
C20-H37: 1.090

angle: value (degrees)
C1-C2-C3: 108.2
C1-C2-C12: 113.3
C3-C2-C12: 113.3
C2-C3-S4: 116.9
C3-S4-O5: 106.5
C3-S4-O6: 109.2
C3-S4-C7: 105.3
O5-S4-O6: 121.3
O5-S4-C7: 108.2
O6-S4-C7: 105.4
S4-C7-C8: 130.4
S4-C7-O11: 118.3
C8-C7-O11: 111.3
C7-C8-C9: 105.5